## Conformers of O=C(NCCO[C@]1(CO)CO1)NC1CCCC1, computed (isolated molecules, atoms numbered as in the SMILES, hydrogens last, ±0.4 kJ/mol)

conformer,shape,ΔE (kJ/mol)
1,O1-C2-N3-C4 -14°; C2-N3-C4-C5 -50°; N3-C4-C5-O6 -40°; C4-C5-O6-C7 168°; C5-O6-C7-C8 -61°; hydrogen bond O9-H···O1 1.89 Å,0.00
2,O1-C2-N3-C4 -16°; C2-N3-C4-C5 -73°; N3-C4-C5-O6 -57°; C4-C5-O6-C7 141°; C5-O6-C7-C8 -72°,0.62
3,O1-C2-N3-C4 21°; C2-N3-C4-C5 84°; N3-C4-C5-O6 62°; C4-C5-O6-C7 -128°; C5-O6-C7-C8 74°; hydrogen bond N3-H···O9 2.21 Å,4.25
4,O1-C2-N3-C4 16°; C2-N3-C4-C5 71°; N3-C4-C5-O6 65°; C4-C5-O6-C7 -129°; C5-O6-C7-C8 -65°,7.03
5,O1-C2-N3-C4 150°; C2-N3-C4-C5 -61°; N3-C4-C5-O6 -59°; C4-C5-O6-C7 146°; C5-O6-C7-C8 -78°,13.72